Computed positions (Å), relaxed molecules. Atoms in the order of the SMILES, hydrogens last

17
C4H6BF3O3
C 1.23 0.51 1.31
C 0.51 -0.28 0.25
C -0.58 0.20 -0.36
O -1.08 1.45 -0.06
C -2.19 1.82 -0.73
F -1.99 1.84 -2.05
F -2.52 3.03 -0.33
F -3.21 1.00 -0.50
B 0.99 -1.70 -0.17
O 0.31 -2.38 -1.13
O 2.09 -2.29 0.39
H 1.26 -0.04 2.25
H 0.76 1.47 1.50
H 2.27 0.70 1.01
H -1.11 -0.35 -1.12
H 0.71 -3.24 -1.30
H 2.52 -1.75 1.06

Bonds of each atom but hydrogen, with their lengths:
C1: C2 1.51, H12 1.09, H13 1.09, H14 1.10
C2: C1 1.51, C3 1.34, B9 1.56
C3: C2 1.34, O4 1.38, H15 1.08
O4: C3 1.38, C5 1.35
C5: O4 1.35, F6 1.34, F7 1.32, F8 1.33
F6: C5 1.34
F7: C5 1.32
F8: C5 1.33
B9: C2 1.56, O10 1.36, O11 1.37
O10: B9 1.36, H16 0.96
O11: B9 1.37, H17 0.96

Double bond: C2=C3

SMILES: C/C(=C\OC(F)(F)F)B(O)O


24
C10H10FNO2
C -1.88 -2.36 3.16
C -1.11 -1.43 2.27
C -1.32 -1.43 0.89
C -0.63 -0.57 0.05
C 0.30 0.33 0.58
C 1.11 1.28 -0.18
N 1.24 1.55 -1.43
O 0.39 0.75 -2.22
C 0.56 0.99 -3.56
O -0.11 0.39 -4.34
C 1.61 2.02 -3.93
F 1.65 2.12 -5.29
C 0.51 0.33 1.96
C -0.18 -0.54 2.79
H -2.66 -1.82 3.70
H -2.35 -3.16 2.60
H -1.22 -2.81 3.91
H -2.03 -2.12 0.46
H -0.82 -0.60 -1.01
H 1.77 1.91 0.42
H 1.37 2.98 -3.50
H 2.59 1.71 -3.56
H 1.23 1.02 2.39
H 0.00 -0.52 3.86

Bonds of each atom but hydrogen, with their lengths:
C1: C2 1.50, H15 1.09, H16 1.08, H17 1.10
C2: C1 1.50, C3 1.40, C14 1.39
C3: C2 1.40, C4 1.39, H18 1.08
C4: C3 1.39, C5 1.40, H19 1.08
C5: C4 1.40, C6 1.46, C13 1.40
C6: C5 1.46, N7 1.29, H20 1.09
N7: C6 1.29, O8 1.41
O8: N7 1.41, C9 1.37
C9: O8 1.37, O10 1.19, C11 1.52
O10: C9 1.19
C11: C9 1.52, F12 1.36, H21 1.08, H22 1.09
F12: C11 1.36
C13: C5 1.40, C14 1.39, H23 1.09
C14: C2 1.39, C13 1.39, H24 1.09

Double bonds: C6=N7, C9=O10
Aromatic bonds: C2:C3, C2:C14, C3:C4, C4:C5, C5:C13, C13:C14

SMILES: Cc1ccc(/C=N\OC(=O)CF)cc1


19
C5H9FN2O2
C -0.36 -1.10 2.93
C -0.05 -1.42 1.49
O 0.69 -2.33 1.18
N -0.70 -0.66 0.57
C -0.39 -0.78 -0.83
C 0.68 0.22 -1.24
F 1.13 -0.10 -2.52
C 0.16 1.64 -1.23
N 0.44 2.37 -2.33
O -0.47 2.07 -0.27
H -0.87 -0.15 3.05
H 0.57 -1.10 3.49
H -1.00 -1.89 3.33
H -1.09 0.23 0.86
H 0.00 -1.78 -1.00
H -1.28 -0.63 -1.43
H 1.53 0.15 -0.56
H 0.91 1.96 -3.11
H 0.10 3.32 -2.38

Bonds of each atom but hydrogen, with their lengths:
C1: C2 1.51, H11 1.08, H12 1.09, H13 1.09
C2: C1 1.51, O3 1.21, N4 1.36
O3: C2 1.21
N4: C2 1.36, C5 1.44, H14 1.01
C5: N4 1.44, C6 1.52, H15 1.09, H16 1.08
C6: C5 1.52, F7 1.39, C8 1.51, H17 1.09
F7: C6 1.39
C8: C6 1.51, N9 1.35, O10 1.23
N9: C8 1.35, H18 1.00, H19 1.01
O10: C8 1.23

Double bonds: C2=O3, C8=O10

SMILES: CC(=O)NC[C@@H](F)C(N)=O